Proton affinities (computed, gas phase, 298.15 K, machine-learned potential, ±0.02 eV)

C=CC=CNC(C=C)C(F)F:

ion formed,atom,proton affinity (eV)
C=CC=C[NH2+]C(C=C)C(F)F,N,9.320

NCCC=CCC(F)(F)F:

ion formed,atom,proton affinity (eV)
[NH3+]CCC=CCC(F)(F)F,N,9.631

CSC1CCC(CCO)C1=O:

ion formed,atom,proton affinity (eV)
CSC1CCC(CCO)C1=[OH+],O,9.580
C[SH+]C1CCC(CCO)C1=O,S,8.800

COC(=O)c1ccc2cc(C(C)(C)C)oc2c1:

ion formed,atom,proton affinity (eV)
COC(=[OH+])c1ccc2cc(C(C)(C)C)oc2c1,O,9.092

CC(=O)NC=C(C)C(C)(C)C:

ion formed,atom,proton affinity (eV)
CC(=[OH+])NC=C(C)C(C)(C)C,O,9.401

C=COC(=O)CC(C)C:

ion formed,atom,proton affinity (eV)
C=COC(=[OH+])CC(C)C,O,8.574

COc1ccccc1SC:

ion formed,atom,proton affinity (eV)
COc1ccccc1[SH+]C,S,9.079
C[OH+]c1ccccc1SC,O,8.620

CSc1ccnc(-c2ccccc2)c1:

ion formed,atom,proton affinity (eV)
CSc1cc[nH+]c(-c2ccccc2)c1,N,10.145
C[SH+]c1ccnc(-c2ccccc2)c1,S,8.443